Conformers, computed (isolated molecules, atoms numbered as in the SMILES, hydrogens last, ±0.1 kcal/mol)

C[Si](C)(C)[C@@H]1CN1c1ccccc1

| conformer | shape | energy above the lowest (kcal/mol) |
| --- | --- | --- |
| 1 | C1-Si2-C5-C6 -102°; C6-N7-C8-C9 126° | 0.00 |
| 2 | C1-Si2-C5-C6 156°; C6-N7-C8-C9 -143° | 1.20 |

C[Si](C)(C)[N@@]1C[C@H]1C=O

| conformer | shape | energy above the lowest (kcal/mol) |
| --- | --- | --- |
| 1 | C1-Si2-N5-C6 -27°; C6-C7-C8-O9 -149° | 0.00 |
| 2 | C1-Si2-N5-C6 105°; C6-C7-C8-O9 59° | 0.16 |

C[Si](C)(C)[N@@]1C[C@H]1CC#N

| conformer | shape | energy above the lowest (kcal/mol) |
| --- | --- | --- |
| 1 | C1-Si2-N5-C6 -171°; C6-C7-C8-C9 145° | 0.00 |
| 2 | C1-Si2-N5-C6 81°; C6-C7-C8-C9 -92° | 0.93 |

C[Si](C)(C)[N@@]1C[C@@H]1CC(=O)O

| conformer | shape | energy above the lowest (kcal/mol) |
| --- | --- | --- |
| 1 | C1-Si2-N5-C6 -38°; C6-C7-C8-C9 -32°; C7-C8-C9-O10 146°; C8-C9-O11-H26 10° | 0.00 |
| 2 | C1-Si2-N5-C6 76°; C6-C7-C8-C9 -151°; C7-C8-C9-O10 -13°; C8-C9-O11-H26 179° | 0.38 |
| 3 | C1-Si2-N5-C6 77°; C6-C7-C8-C9 -129°; C7-C8-C9-O10 -129°; C8-C9-O11-H26 -8° | 0.97 |
| 4 | C1-Si2-N5-C6 -41°; C6-C7-C8-C9 -144°; C7-C8-C9-O10 142°; C8-C9-O11-H26 -178° | 1.65 |
| 5 | C1-Si2-N5-C6 -37°; C6-C7-C8-C9 90°; C7-C8-C9-O10 3°; C8-C9-O11-H26 -180° | 1.71 |